Conformers (calculated, isolated molecules, atoms numbered as in the SMILES, hydrogens last, from a machine-learned potential, ±0.1 kcal/mol)

**C=C/C=C/CC(N)=O**

| conformer | shape | relative energy (kcal/mol) |
| --- | --- | --- |
| 1 | C1-C2-C3-C4 -180°; C3-C4-C5-C6 121°; C4-C5-C6-N7 -94°; C5-C6-N7-H16 14° | 0.00 |
| 2 | C1-C2-C3-C4 179°; C3-C4-C5-C6 -11°; C4-C5-C6-N7 -85°; C5-C6-N7-H16 14° | 0.80 |
| 3 | C1-C2-C3-C4 -180°; C3-C4-C5-C6 113°; C4-C5-C6-N7 88°; C5-C6-N7-H16 14° | 0.96 |
| 4 | C1-C2-C3-C4 -179°; C3-C4-C5-C6 114°; C4-C5-C6-N7 80°; C5-C6-N7-H16 -4° | 0.97 |
| 5 | C1-C2-C3-C4 -33°; C3-C4-C5-C6 -108°; C4-C5-C6-N7 29°; C5-C6-N7-H16 1° | 1.96 |

**C=C/C=C\CC(N)=O**

| conformer | shape | relative energy (kcal/mol) |
| --- | --- | --- |
| 1 | C1-C2-C3-C4 179°; C3-C4-C5-C6 -96°; C4-C5-C6-N7 25°; C5-C6-N7-H16 -2° | 0.00 |
| 2 | C1-C2-C3-C4 -178°; C3-C4-C5-C6 -77°; C4-C5-C6-N7 -75°; C5-C6-N7-H16 169° | 1.52 |
| 3 | C1-C2-C3-C4 39°; C3-C4-C5-C6 -101°; C4-C5-C6-N7 23°; C5-C6-N7-H16 -11° | 2.52 |

**C=C/C=C/CC1CC1**

| conformer | shape | relative energy (kcal/mol) |
| --- | --- | --- |
| 1 | C1-C2-C3-C4 -179°; C3-C4-C5-C6 -119°; C4-C5-C6-C7 -154° | 0.00 |
| 2 | C1-C2-C3-C4 180°; C3-C4-C5-C6 -5°; C4-C5-C6-C7 84° | 0.13 |
| 3 | C1-C2-C3-C4 180°; C3-C4-C5-C6 -119°; C4-C5-C6-C7 83° | 0.31 |
| 4 | C1-C2-C3-C4 180°; C3-C4-C5-C6 -113°; C4-C5-C6-C7 -34° | 0.90 |
| 5 | C1-C2-C3-C4 -34°; C3-C4-C5-C6 -121°; C4-C5-C6-C7 -84° | 2.99 |

**C=C/C=C/CC1CCC1**

| conformer | shape | relative energy (kcal/mol) |
| --- | --- | --- |
| 1 | C1-C2-C3-C4 180°; C3-C4-C5-C6 -115°; C4-C5-C6-C7 69° | 0.00 |
| 2 | C1-C2-C3-C4 -180°; C3-C4-C5-C6 -117°; C4-C5-C6-C7 -66° | 0.16 |
| 3 | C1-C2-C3-C4 179°; C3-C4-C5-C6 -4°; C4-C5-C6-C7 -71° | 0.45 |
| 4 | C1-C2-C3-C4 -179°; C3-C4-C5-C6 -116°; C4-C5-C6-C7 -172° | 0.99 |
| 5 | C1-C2-C3-C4 -180°; C3-C4-C5-C6 -113°; C4-C5-C6-C7 -50° | 1.39 |

**C=C/C=C/CCC**

| conformer | shape | relative energy (kcal/mol) |
| --- | --- | --- |
| 1 | C1-C2-C3-C4 -180°; C3-C4-C5-C6 -118°; C4-C5-C6-C7 -179° | 0.00 |
| 2 | C1-C2-C3-C4 -180°; C3-C4-C5-C6 -119°; C4-C5-C6-C7 65° | 0.03 |
| 3 | C1-C2-C3-C4 180°; C3-C4-C5-C6 0°; C4-C5-C6-C7 180° | 0.33 |
| 4 | C1-C2-C3-C4 180°; C3-C4-C5-C6 113°; C4-C5-C6-C7 63° | 0.56 |
| 5 | C1-C2-C3-C4 -35°; C3-C4-C5-C6 -120°; C4-C5-C6-C7 -179° | 3.03 |

**C=C/C=C\CCC**

| conformer | shape | relative energy (kcal/mol) |
| --- | --- | --- |
| 1 | C1-C2-C3-C4 -179°; C3-C4-C5-C6 -113°; C4-C5-C6-C7 66° | 0.00 |
| 2 | C1-C2-C3-C4 -179°; C3-C4-C5-C6 -111°; C4-C5-C6-C7 -177° | 0.10 |
| 3 | C1-C2-C3-C4 180°; C3-C4-C5-C6 91°; C4-C5-C6-C7 61° | 0.64 |
| 4 | C1-C2-C3-C4 -180°; C3-C4-C5-C6 102°; C4-C5-C6-C7 61° | 0.65 |
| 5 | C1-C2-C3-C4 40°; C3-C4-C5-C6 -106°; C4-C5-C6-C7 -179° | 2.94 |